Bond lengths and angles (calculated, gas phase, atoms numbered as in the SMILES, hydrogens last)

FC(F)(F)c1ccc(-c2cncs2)cc1

bond,length (Å)
F1-C2,1.342
C2-F3,1.338
C2-F4,1.336
C2-C5,1.499
C5:C6,1.392
C6:C7,1.386
C7:C8,1.399
C8-C9,1.464
C9:C10,1.369
C10:N11,1.369
N11:C12,1.301
C12:S13,1.719
C8:C14,1.397
C14:C15,1.388
C15:C5,1.389
S13:C9,1.722

angle,value (degrees)
F1-C2-F3,106.7
F1-C2-F4,106.9
F1-C2-C5,111.4
F3-C2-F4,107.5
F3-C2-C5,111.9
F4-C2-C5,112.2
C2-C5-C6,119.4
C2-C5-C15,120.3
C6-C5-C15,120.2
C5-C6-C7,119.8
C6-C7-C8,120.6
C7-C8-C9,119.8
C7-C8-C14,118.9
C9-C8-C14,121.3

NCN1C[C@@H](NC(=O)c2ccncc2NO)C[C@H]2CC[C@@H]21

bond,length (Å)
N1-C2,1.465
C2-N3,1.450
N3-C4,1.466
C4-C5,1.541
C5-N6,1.452
N6-C7,1.350
C7=O8,1.227
C7-C9,1.495
C9:C10,1.392
C10:C11,1.386
C11:N12,1.335
N12:C13,1.331
C13:C14,1.401
C14-N15,1.396
N15-O16,1.419
C5-C17,1.536
C17-C18,1.508
C18-C19,1.544
C19-C20,1.563
C20-C21,1.540
C21-N3,1.442
C14:C9,1.403
C21-C18,1.516

angle,value (degrees)
N1-C2-N3,114.0
C2-N3-C4,112.4
C2-N3-C21,113.8
C4-N3-C21,105.5
N3-C4-C5,113.0
C4-C5-N6,109.0
C4-C5-C17,113.8
N6-C5-C17,110.0
C5-N6-C7,122.4
N6-C7-O8,122.4
N6-C7-C9,115.8
O8-C7-C9,121.8
C7-C9-C10,121.7
C7-C9-C14,120.5